Relaxed molecules: computed positions (bohr); atoms in the order of the SMILES, hydrogens last

Positions:
C1 -0.823 -3.529 2.274
C2 -1.519 -1.789 0.077
C3 -2.112 -3.311 -2.305
C4 0.557 0.116 -0.411
C5 2.918 -0.684 -1.263
C6 4.813 1.061 -1.725
C7 4.291 3.598 -1.319
N8 2.061 4.422 -0.486
C9 0.252 2.718 -0.041
C10 -2.203 3.844 0.911
C11 -2.823 3.003 3.471
N12 -3.287 2.294 5.485
H13 -2.349 -4.864 2.634
H14 -0.490 -2.451 3.996
H15 0.877 -4.607 1.840
H16 -3.230 -0.778 0.610
H17 -0.480 -4.414 -2.908
H18 -2.654 -2.080 -3.864
H19 -3.657 -4.623 -1.944
H20 3.267 -2.677 -1.567
H21 6.653 0.474 -2.386
H22 5.709 5.030 -1.663
H23 -1.991 5.887 0.912
H24 -3.781 3.360 -0.325

Bonds of each atom but hydrogen, with their lengths:
C1: C2 2.888, H13 2.059, H14 2.059, H15 2.059
C2: C1 2.888, C3 2.888, C4 2.860, H16 2.058
C3: C2 2.888, H17 2.060, H18 2.059, H19 2.059
C4: C2 2.860, C5 2.634, C9 2.646
C5: C4 2.634, C6 2.617, H20 2.046
C6: C5 2.617, C7 2.622, H21 2.041
C7: C6 2.622, N8 2.519, H22 2.044
N8: C7 2.519, C9 2.525
C9: C4 2.646, N8 2.525, C10 2.864
C10: C9 2.864, C11 2.765, H23 2.054, H24 2.062
C11: C10 2.765, N12 2.185
N12: C11 2.185

Triple bond: C11#N12
Aromatic bonds: C4:C5, C4:C9, C5:C6, C6:C7, C7:N8, N8:C9

SMILES: CC(C)c1cccnc1CC#N

---

Positions:
C1 -3.375 0.560 -4.357
C2 -3.077 0.295 -2.113
C3 -2.632 0.007 0.598
C4 -0.050 1.039 1.398
C5 2.104 -0.377 0.157
O6 1.900 -2.928 0.895
S7 5.179 0.960 0.899
H8 -3.670 0.785 -6.328
H9 -2.761 -1.984 1.100
H10 -4.112 1.003 1.631
H11 0.097 3.031 0.912
H12 0.145 0.857 3.444
H13 1.974 -0.187 -1.896
H14 3.341 -3.818 0.247
H15 4.939 0.757 3.410

Bonds of each atom but hydrogen, with their lengths:
C1: C2 2.279, H8 2.006
C2: C1 2.279, C3 2.762
C3: C2 2.762, C4 2.893, H9 2.057, H10 2.061
C4: C3 2.893, C5 2.861, H11 2.056, H12 2.063
C5: C4 2.861, O6 2.663, S7 3.434, H13 2.066
O6: C5 2.663, H14 1.813
S7: C5 3.434, H15 2.531

Triple bond: C1#C2

SMILES: C#CCC[C@H](O)S

---

Positions:
C1 -1.790 3.875 0.641
C2 0.814 3.866 -0.533
C3 3.041 4.232 1.291
O4 3.745 5.876 2.690
N5 3.990 1.887 0.723
C6 2.083 1.259 -1.172
C7 0.561 -1.086 -0.698
C8 0.453 -2.224 1.671
C9 -1.051 -4.339 2.081
C10 -2.465 -5.309 0.098
Cl11 -4.346 -7.939 0.593
C12 -2.388 -4.208 -2.284
C13 -0.865 -2.107 -2.665
H14 -1.888 2.596 2.252
H15 -2.246 5.769 1.298
H16 -3.218 3.293 -0.724
H17 0.929 5.180 -2.114
H18 5.667 1.091 1.140
H19 2.838 1.221 -3.091
H20 1.553 -1.453 3.212
H21 -1.134 -5.227 3.917
H22 -3.494 -4.999 -3.805
H23 -0.786 -1.251 -4.521

Bonds of each atom but hydrogen, with their lengths:
C1: C2 2.856, H14 2.059, H15 2.056, H16 2.059
C2: C1 2.856, C3 2.902, C6 2.969, H17 2.059
C3: C2 2.902, O4 2.271, N5 2.593
O4: C3 2.271
N5: C3 2.593, C6 2.761, H18 1.903
C6: C2 2.969, N5 2.761, C7 2.836, H19 2.063
C7: C6 2.836, C8 2.630, C13 2.635
C8: C7 2.630, C9 2.627, H20 2.044
C9: C8 2.627, C10 2.622, H21 2.041
C10: C9 2.622, Cl11 3.271, C12 2.625
Cl11: C10 3.271
C12: C10 2.625, C13 2.623, H22 2.040
C13: C7 2.635, C12 2.623, H23 2.045

Double bond: C3=O4
Aromatic bonds: C7:C8, C7:C13, C8:C9, C9:C10, C10:C12, C12:C13

SMILES: C[C@H]1C(=O)N[C@H]1c1ccc(Cl)cc1

---

Positions:
C1 -9.342 -0.573 5.939
C2 -6.840 -0.245 4.836
C3 -4.754 0.041 3.961
C4 -2.320 0.348 2.862
C5 -1.551 -0.308 0.374
C6 0.926 0.363 0.298
C7 2.864 0.230 -1.654
C8 2.272 -0.737 -4.037
C9 4.093 -0.877 -5.916
C10 6.510 -0.033 -5.375
F11 8.278 -0.163 -7.184
C12 7.162 0.938 -3.037
C13 5.322 1.065 -1.172
O14 1.608 1.345 2.547
N15 -0.450 1.336 4.175
H16 -9.996 1.191 6.773
H17 -9.295 -2.006 7.414
H18 -10.697 -1.159 4.508
H19 -2.692 -1.142 -1.081
H20 0.375 -1.387 -4.430
H21 3.668 -1.618 -7.769
H22 9.071 1.570 -2.701
H23 5.789 1.816 0.668

Bonds of each atom but hydrogen, with their lengths:
C1: C2 2.754, H16 2.058, H17 2.057, H18 2.056
C2: C1 2.754, C3 2.280
C3: C2 2.280, C4 2.688
C4: C3 2.688, C5 2.685, N15 2.489
C5: C4 2.685, C6 2.567, H19 2.028
C6: C5 2.567, C7 2.754, O14 2.547
C7: C6 2.754, C8 2.639, C13 2.640
C8: C7 2.639, C9 2.620, H20 2.043
C9: C8 2.620, C10 2.617, H21 2.040
C10: C9 2.617, F11 2.533, C12 2.614
F11: C10 2.533
C12: C10 2.614, C13 2.623, H22 2.039
C13: C7 2.640, C12 2.623, H23 2.041
O14: C6 2.547, N15 2.624
N15: C4 2.489, O14 2.624

Triple bond: C2#C3
Aromatic bonds: C4:C5, C4:N15, C5:C6, C6:O14, C7:C8, C7:C13, C8:C9, C9:C10, C10:C12, C12:C13, O14:N15

SMILES: CC#Cc1cc(-c2ccc(F)cc2)on1